Reaction enthalpies from bond strengths (computed, isolated molecules, 298.15 K, bond dissociation enthalpies in kcal/mol, ±0.5 kcal/mol)

O=CCC=CC(=O)CS + hydrogen bromide (Br) -> O=CCC=CC(=O)CBr + hydrogen sulfide (S); broken C-S in O=CCC=CC(=O)CS 68.4, Br-H in hydrogen bromide (Br) 87.2; formed C-Br in O=CCC=CC(=O)CBr 62.8, S-H in hydrogen sulfide (S) 90.9; ΔH 155.6 - 153.7 = 1.9 kcal/mol

C#CCC(=O)C=CO + hydrogen ([H][H]) -> vinyl alcohol (C=CO) + C#CCC=O; broken C-C in C#CCC(=O)C=CO 108.8, H-H in hydrogen ([H][H]) 104.1; formed C-H in vinyl alcohol (C=CO) 113.1, C-H in C#CCC=O 90.2; ΔH 212.9 - 203.3 = 9.6 kcal/mol